Bond strengths of O=C(CC(F)(F)F)OCF (calculated, isolated molecules, 298.15 K, ±2 kJ/mol)

bond: radicals formed | bond dissociation enthalpy (kJ/mol)
- C-C: O=[C]OCF + [CH2]C(F)(F)F | 384
- C-C: [CH2]C(=O)OCF + F[C](F)F | 386
- C-F: O=C(C[C](F)F)OCF + [F] (fluorine atom) | 529
- C-O: O=[C]CC(F)(F)F + [O]CF | 392
- C-O: [O]C(=O)CC(F)(F)F + [CH2]F | 397
- C-F: [CH2]OC(=O)CC(F)(F)F + [F] (fluorine atom) | 479
- C-H: O=C([CH]C(F)(F)F)OCF + [H] (hydrogen atom) | 418
- C-H: O=C(CC(F)(F)F)O[CH]F + [H] (hydrogen atom) | 425